Calculated positions (Å), displacements from the relaxed shape (Å), forces (kJ/mol/Å, ±0.9) and work on the way back, half of force times distance (kJ/mol), distorted molecules. Atoms in the order of the SMILES, hydrogens last

# O=[N+]([O-])NCCCF

15
positions, displacements, forces, work
O 0.307 0.161 2.415 -0.008 0.019 -0.010 30.4 -53.2 59.9 0.9
N 0.055 1.130 1.732 0.019 0.036 0.016 -148.3 -285.1 -82.6 7.2
O 0.499 2.213 1.848 0.030 -0.017 0.026 68.3 251.8 -8.6 1.2
N -0.926 0.881 0.731 -0.034 -0.005 0.009 68.9 206.4 -30.8 1.8
C -1.022 -0.456 0.220 0.004 0.013 0.011 18.7 -54.9 -161.3 1.2
C 0.272 -1.067 -0.408 0.024 -0.011 -0.015 -84.1 23.7 151.5 2.3
C 0.865 -0.082 -1.359 -0.043 0.045 0.023 148.4 -242.2 -107.3 9.9
F -0.021 0.289 -2.330 0.007 -0.001 -0.003 -69.3 42.5 -21.5 0.2
H -0.811 1.638 0.028 0.000 0.001 -0.024 -18.1 -82.4 67.8 0.9
H -1.795 -0.401 -0.577 0.006 -0.003 -0.027 43.6 4.6 55.8 0.6
H -1.381 -1.104 0.973 0.011 -0.003 -0.039 -41.4 -52.9 83.0 1.8
H 0.013 -2.027 -0.876 0.024 -0.033 0.009 4.6 40.4 -5.7 0.6
H 0.980 -1.303 0.425 0.013 -0.018 0.030 -32.2 31.4 -74.3 1.6
H 1.285 0.759 -0.890 -0.013 -0.011 0.011 23.1 123.8 59.7 0.5
H 1.683 -0.614 -1.880 -0.036 0.006 0.035 -12.4 46.0 14.3 -0.6

Sum of the work: 30.2 kJ/mol. Energy above the relaxed shape: 30.2 kJ/mol

# NC(=O)CO[SiH2]C=O

15
positions, displacements, forces, work
N -0.097 0.012 2.034 -0.107 0.001 0.084 578.5 -3.4 -2025.4 116.0
C -0.858 0.891 1.528 0.010 -0.050 -0.007 -274.8 468.5 -47.1 12.9
O -1.688 1.447 2.247 0.048 0.012 0.017 -48.6 26.8 -72.3 1.6
C -0.722 1.452 0.005 0.037 0.073 -0.078 -279.9 -407.5 190.4 27.5
O 0.327 0.757 -0.620 -0.018 -0.067 -0.011 14.4 430.4 295.6 16.2
Si 0.279 -0.325 -1.664 -0.052 0.028 0.060 217.6 -278.8 -508.7 24.8
C 1.143 -1.829 -0.955 -0.118 0.021 0.026 -440.2 -69.5 -1593.8 -4.5
O 1.553 -1.861 0.035 -0.073 -0.015 -0.147 620.8 -27.2 1680.2 145.9
H -0.057 -0.208 2.807 -0.005 0.084 -0.097 44.3 -458.3 1687.7 101.2
H 0.739 -0.427 1.281 0.026 -0.045 -0.063 -298.3 135.4 305.9 16.6
H -0.684 2.522 0.040 -0.022 0.060 -0.042 33.2 29.4 -26.0 -1.1
H -1.768 1.017 -0.410 -0.063 -0.105 -0.010 210.7 149.5 51.5 14.7
H 1.087 0.019 -2.996 0.031 -0.038 -0.059 -84.8 -24.4 133.4 4.8
H -0.938 -0.896 -1.996 0.110 -0.129 0.059 -209.9 -23.8 -51.4 11.5
H 1.456 -2.719 -1.645 -0.030 0.020 -0.042 -83.0 53.0 -20.1 -2.2

Sum of the work: 486.0 kJ/mol. Energy above the relaxed shape: 453.3 kJ/mol

# CS[C@H]1CC[C@H](CC(C)=O)C1

27
positions, displacements, forces, work
C 2.637 -1.522 2.856 -0.002 0.021 0.002 42.3 -93.1 66.9 1.0
S 2.820 -0.253 1.642 0.004 -0.021 0.008 -40.8 71.1 -42.3 1.0
C 1.126 0.449 1.647 -0.010 0.009 -0.009 -2.6 -83.1 22.1 0.5
C 1.128 1.712 0.815 0.005 -0.022 0.011 -1.5 133.3 -66.7 1.8
C 0.012 1.569 -0.218 0.041 0.011 -0.028 -227.2 -118.6 239.9 8.7
C -0.081 0.048 -0.416 -0.006 0.000 -0.003 9.4 32.8 3.2 0.0
C -1.307 -0.465 -1.106 0.020 -0.012 -0.003 -132.0 117.1 44.9 2.1
C -1.435 -0.054 -2.557 0.010 -0.014 -0.001 -198.6 -113.1 137.6 0.3
C -2.758 -0.275 -3.202 0.023 0.011 0.008 -81.5 -158.7 -149.2 2.4
O -0.550 0.414 -3.172 -0.028 -0.044 -0.011 263.7 130.6 -142.2 5.8
C 0.055 -0.483 1.006 -0.038 0.004 -0.001 215.1 -19.9 -84.2 4.1
H 2.318 -1.103 3.832 -0.016 0.031 0.016 21.8 -30.8 -52.2 1.1
H 3.653 -1.996 2.959 0.040 0.019 -0.004 -104.3 38.7 2.4 1.7
H 1.919 -2.289 2.514 -0.002 0.005 -0.016 34.1 28.1 29.3 0.2
H 0.857 0.657 2.678 -0.030 0.010 -0.019 12.3 1.2 18.9 0.4
H 1.050 2.631 1.413 0.025 0.008 -0.010 -13.4 -34.2 -3.9 0.3
H 2.038 1.852 0.239 -0.026 0.028 -0.019 40.6 -28.7 11.7 1.0
H 0.119 2.102 -1.098 0.003 -0.016 0.012 48.5 99.7 -163.6 1.7
H -0.993 1.868 0.224 -0.020 -0.011 -0.038 101.1 -7.4 -30.7 0.4
H 0.770 -0.204 -1.024 -0.025 0.033 -0.015 55.6 -45.6 -12.0 1.4
H -1.371 -1.532 -1.072 -0.004 0.015 0.015 7.6 -84.2 -0.7 0.7
H -2.237 -0.120 -0.558 -0.014 -0.001 0.013 78.8 -23.2 -51.9 0.9
H -2.686 -0.212 -4.323 0.005 -0.035 -0.036 4.5 25.3 116.8 2.5
H -3.492 0.413 -2.830 0.007 -0.029 0.003 -31.5 47.6 13.8 0.8
H -3.178 -1.294 -3.001 -0.018 -0.018 -0.042 43.0 68.8 13.1 1.3
H 0.354 -1.536 1.048 -0.031 0.001 0.010 0.5 14.2 -8.0 0.0
H -0.864 -0.412 1.499 -0.006 -0.020 -0.041 -145.7 32.2 87.0 1.7

Sum of the work: 43.5 kJ/mol. Energy above the relaxed shape: 43.6 kJ/mol

# C#CCC(=S)OCC#N

14
positions, displacements, forces, work
C -2.259 -0.282 2.296 0.000 0.000 0.000 0.0 -0.7 0.0 0.0
C -1.090 -0.257 2.011 0.000 0.000 0.000 32.4 22.7 -2.0 0.0
C 0.326 -0.252 1.649 0.000 0.000 0.000 118.5 296.2 71.5 0.0
C 0.519 -0.495 0.169 0.000 0.000 0.000 9.3 38.2 13.9 0.0
S 1.270 -1.778 -0.473 0.000 0.000 0.000 -2.6 -0.1 6.6 0.0
O -0.022 0.524 -0.517 0.000 0.000 0.000 -1.3 -3.0 -4.6 0.0
C 0.039 0.476 -1.937 0.000 0.000 0.000 -2.5 -2.7 2.8 0.0
C 1.375 0.830 -2.430 0.000 0.000 0.000 -0.8 0.7 1.0 0.0
N 2.409 1.147 -2.835 0.000 0.000 0.000 1.7 0.3 -0.8 0.0
H -3.289 -0.303 2.553 0.000 0.000 0.000 -2.2 -0.7 0.5 0.0
H 0.895 1.007 1.968 0.129 0.292 0.074 -166.1 -375.1 -96.1 69.0
H 0.859 -1.025 2.195 0.000 0.000 0.000 13.1 24.0 8.7 0.0
H -0.227 -0.517 -2.296 0.000 0.000 0.000 -0.4 0.6 -0.8 0.0
H -0.680 1.214 -2.279 0.000 0.000 0.000 0.7 -0.6 -0.8 0.0

Sum of the work: 69.0 kJ/mol. Energy above the relaxed shape: 93.7 kJ/mol

# N#CCSCCl

10
positions, displacements, forces, work
N -1.363 -2.156 -0.562 -0.012 -0.004 -0.029 307.6 153.8 108.7 3.7
C -0.344 -1.652 -0.198 0.026 -0.008 -0.006 -300.6 -160.5 -92.5 3.0
C 0.872 -0.973 0.251 0.037 -0.032 0.018 -120.1 112.8 28.0 3.8
S 1.090 0.561 -0.741 -0.003 -0.024 -0.038 8.7 -9.5 41.6 0.7
C -0.400 1.437 -0.248 0.020 0.012 0.022 -125.3 -100.0 -118.9 3.2
Cl -0.547 1.816 1.463 0.001 -0.016 -0.001 9.7 10.4 21.4 0.1
H 1.719 -1.591 0.084 0.008 -0.028 0.025 74.2 -38.6 -3.3 -0.8
H 0.764 -0.685 1.319 -0.006 0.027 0.024 19.5 -30.3 -66.2 1.3
H -1.306 0.817 -0.548 -0.021 -0.001 -0.028 108.4 68.5 50.9 1.9
H -0.437 2.346 -0.855 -0.001 -0.007 -0.022 17.8 -6.5 30.2 0.3

Sum of the work: 17.1 kJ/mol. Energy above the relaxed shape: 17.4 kJ/mol

# C=NCCCl

11
positions, displacements, forces, work
C 1.028 -0.851 1.308 -0.111 -0.159 -0.039 2694.3 -39.7 712.0 160.3
N 0.058 -0.746 0.930 0.114 -0.064 0.007 -2728.7 156.9 -1124.7 164.5
C -0.426 -0.541 -0.525 -0.188 -0.082 -0.028 1021.8 197.4 342.0 108.9
C -0.888 0.766 -0.661 0.082 -0.079 0.071 -910.0 240.6 -188.7 53.5
Cl -0.374 2.251 -0.141 -0.432 0.006 0.175 314.6 264.7 118.6 56.8
H 1.301 -0.834 2.322 -0.020 0.002 -0.083 32.9 -55.5 165.5 7.3
H 2.106 -0.600 0.649 0.104 -0.039 -0.041 -184.9 -93.3 66.6 9.2
H -1.053 -1.232 -0.845 -0.185 0.030 0.040 -236.0 -308.4 -138.7 -14.4
H 0.725 -0.391 -1.061 0.016 0.067 -0.012 -260.4 -141.0 53.5 7.1
H -1.974 0.927 -0.082 -0.118 0.022 0.027 190.5 -157.6 -156.0 15.1
H -1.225 0.951 -1.756 0.015 -0.003 0.021 65.9 -64.0 149.6 -2.2

Sum of the work: 566.0 kJ/mol. Energy above the relaxed shape: 535.2 kJ/mol